Enthalpies of isomers, calculated (gas phase, 298.15 K)

C9H9ClO2 (±0.9 kJ/mol):

{"isomer": "O[C@@H](/C=C/Cl)Oc1ccccc1", "enthalpy_above_the_lowest_of_these_kj_per_mol": 0.0}
{"isomer": "O[C@@H](/C=C\\Cl)Oc1ccccc1", "enthalpy_above_the_lowest_of_these_kj_per_mol": 4.0}

C16H20F3NO (±1.3 kJ/mol):

{"isomer": "C[C@@H]([C@H]1Cc2cc(C(F)(F)F)ccc2CO1)N1CCCC1", "enthalpy_above_the_lowest_of_these_kj_per_mol": 2.0}
{"isomer": "C[C@@H]([C@@H]1Cc2cc(C(F)(F)F)ccc2CO1)N1CCCC1", "enthalpy_above_the_lowest_of_these_kj_per_mol": 0.0}

C6H9NO (±0.8 kJ/mol):

{"isomer": "O=C[C@@H]1N[C@H]1C1CC1", "enthalpy_above_the_lowest_of_these_kj_per_mol": 0.0}
{"isomer": "O=C[C@@H]1N[C@@H]1C1CC1", "enthalpy_above_the_lowest_of_these_kj_per_mol": 9.9}

C5H5NO2 (±1.5 kJ/mol):

{"isomer": "Oc1cccc(O)n1", "enthalpy_above_the_lowest_of_these_kj_per_mol": 0.0}
{"isomer": "Oc1cccnc1O", "enthalpy_above_the_lowest_of_these_kj_per_mol": 32.8}
{"isomer": "C=CC=C=C[N+](=O)[O-]", "enthalpy_above_the_lowest_of_these_kj_per_mol": 539.1}
{"isomer": "Oc1ccnc(O)c1", "enthalpy_above_the_lowest_of_these_kj_per_mol": 25.0}
{"isomer": "N#C[C@@H]1CCC(=O)O1", "enthalpy_above_the_lowest_of_these_kj_per_mol": 69.1}
{"isomer": "CCC(=O)C(=O)C#N", "enthalpy_above_the_lowest_of_these_kj_per_mol": 151.6}
{"isomer": "C=CC(=O)OCC#N", "enthalpy_above_the_lowest_of_these_kj_per_mol": 137.6}
{"isomer": "C=Cc1coc(O)n1", "enthalpy_above_the_lowest_of_these_kj_per_mol": 129.4}